**Geometry, calculated (isolated molecules, Å, at the energy minimum)**

N#CCc1cc(C(N)=O)n[nH]1, C6H6N4O:

Rotational constants (GHz): 3.933, 0.546, 0.481

17
C6H6N4O
N 3.6628 -1.3731 -1.6948
C 2.5371 -1.2414 -1.9208
C 1.1023 -1.0369 -2.1157
C 0.4693 -0.4381 -0.8947
C -0.8341 -0.0848 -0.6363
C -0.8033 0.4224 0.6752
C -1.9600 0.9424 1.4469
N -1.6538 1.3916 2.6846
O -3.0809 0.9534 0.9718
N 0.4228 0.3872 1.1937
N 1.1763 -0.1391 0.2225
H 0.9577 -0.3850 -2.9767
H 0.6427 -1.9964 -2.3503
H -1.6930 -0.1709 -1.2763
H -0.7143 1.3196 3.0283
H -2.3950 1.7197 3.2739
H 2.1633 -0.2707 0.3688

N#CCc1cc(CCl)[nH]n1, C6H6ClN3:

Rotational constants (GHz): 3.605, 0.493, 0.445

16
C6H6ClN3
N -2.8066 2.2944 -1.5195
C -2.3181 1.2551 -1.6491
C -1.6653 -0.0444 -1.8080
C -0.6643 -0.3019 -0.7223
C 0.1406 0.6217 -0.0263
C 0.8981 -0.1545 0.8237
C 1.8791 0.2330 1.8690
Cl 3.2464 -0.9178 1.9499
N 0.5226 -1.4325 0.6039
N -0.4235 -1.5507 -0.3424
H -2.4183 -0.8301 -1.8003
H -1.1836 -0.0612 -2.7864
H 0.1488 1.6934 -0.1175
H 2.2884 1.2139 1.6540
H 1.4325 0.2392 2.8593
H 0.9232 -2.2577 1.0119

N#CCc1cc(Cc2ccccc2)[nH]n1, C12H11N3:

Rotational constants (GHz): 1.745, 0.261, 0.253

26
C12H11N3
N -3.2914 -4.2751 1.7172
C -2.6015 -3.5323 2.2722
C -1.7041 -2.6043 2.9614
C -0.9278 -1.7545 2.0022
C -0.3849 -2.1029 0.7500
C 0.2517 -0.9599 0.3142
C 1.0424 -0.6644 -0.9229
C 0.9441 0.7841 -1.3292
C -0.1991 1.2585 -1.9741
C -0.3147 2.6003 -2.3115
C 0.7107 3.4897 -2.0018
C 1.8503 3.0283 -1.3558
C 1.9649 1.6809 -1.0221
N 0.0656 -0.0401 1.2871
N -0.6612 -0.4946 2.3240
H -2.2876 -1.9604 3.6171
H -1.0325 -3.1920 3.5887
H -0.4622 -3.0434 0.2337
H 2.0890 -0.9261 -0.7574
H 0.6755 -1.3072 -1.7224
H -1.0009 0.5702 -2.2092
H -1.2028 2.9527 -2.8164
H 0.6216 4.5337 -2.2659
H 2.6520 3.7118 -1.1143
H 2.8586 1.3219 -0.5272
H 0.3440 0.9248 1.2625

N#CCc1cc(Cl)[nH]n1, C5H4ClN3:

Rotational constants (GHz): 3.319, 0.737, 0.614

13
C5H4ClN3
N 1.9501 0.1007 2.8181
C 1.2832 -0.4983 2.0891
C 0.4121 -1.2276 1.1677
C -0.0261 -0.3748 0.0159
C -0.2744 1.0127 -0.0056
C -0.6870 1.2450 -1.2948
Cl -1.1542 2.6792 -2.0793
N -0.6713 0.0647 -1.9459
N -0.2611 -0.9466 -1.1592
H -0.4520 -1.5819 1.7308
H 0.9367 -2.1023 0.7880
H -0.1548 1.7320 0.7836
H -0.9011 -0.1029 -2.9083

N#Cc1cc(-c2ccc(Cl)cc2)[nH]n1, C10H6ClN3:

Rotational constants (GHz): 2.868, 0.227, 0.212

20
C10H6ClN3
N -4.0003 -3.2118 -2.3660
C -3.0221 -2.7625 -1.9413
C -1.8471 -2.1570 -1.4022
C -1.7398 -0.8818 -0.8137
C -0.4131 -0.7814 -0.4477
C 0.3325 0.2900 0.2101
C 1.4117 0.0092 1.0504
C 2.1155 1.0343 1.6683
C 1.7274 2.3496 1.4519
Cl 2.5930 3.6294 2.2242
C 0.6510 2.6520 0.6270
C -0.0384 1.6207 0.0066
N 0.1592 -1.9542 -0.8238
N -0.6826 -2.8079 -1.4128
H -2.5224 -0.1627 -0.6558
H 1.6931 -1.0159 1.2520
H 2.9471 0.8193 2.3223
H 0.3667 3.6813 0.4690
H -0.8624 1.8497 -0.6548
H 1.1309 -2.2005 -0.7637

N#Cc1cc([C@H]2CO2)[nH]n1, C6H5N3O:

Rotational constants (GHz): 5.688, 0.689, 0.641

15
C6H5N3O
N 2.9844 -3.1309 1.5940
C 2.1189 -2.4308 1.2778
C 1.0941 -1.5219 0.8762
C 1.2576 -0.1808 0.4694
C -0.0221 0.2388 0.1870
C -0.5748 1.5094 -0.3121
C -1.3132 1.5602 -1.5780
O -2.0020 1.5625 -0.3231
N -0.8311 -0.8171 0.4312
N -0.1838 -1.9045 0.8571
H 2.1726 0.3769 0.3916
H -0.0855 2.4098 0.0362
H -1.4183 0.6507 -2.1550
H -1.3620 2.4922 -2.1241
H -1.8348 -0.8145 0.3720